Calculated deprotonation enthalpies (gas phase, 298.15 K, from a machine-learned potential, ±0.019 eV)

NC(=O)NC(F)F:

ion formed: atom | deprotonation enthalpy (eV)
NC(=O)[N-]C(F)F: N | 14.852
[NH-]C(=O)NC(F)F: N | 15.104

NC(=O)NC(N)=O:

[NH-]C(=O)NC(N)=O: N | 14.945
NC(=O)[N-]C(N)=O: N | 15.037